**Reaction enthalpies from bond strengths (computed, gas phase, 298.15 K, bond dissociation enthalpies in kJ/mol, ±2 kJ/mol)**

Fc1ccncc1S + C -> CS + Fc1ccncc1: ΔH 18.2 kJ/mol
  broken: S-C in Fc1ccncc1S 375.6, C-H in C 438.0
  formed: S-C in CS 311.1, C-H in Fc1ccncc1 484.3

CCC=CCOC(C)=O + ClCl -> CC(=O)OCC=CCCCl + Cl: ΔH -119.2 kJ/mol
  broken: C-H in CCC=CCOC(C)=O 426.1, Cl-Cl in ClCl 242.0
  formed: C-Cl in CC(=O)OCC=CCCCl 356.2, H-Cl in Cl 431.1

Cc1cnc(F)[nH]1 + [H][H] -> F + Cc1cnc[nH]1: ΔH -81.1 kJ/mol
  broken: F-C in Cc1cnc(F)[nH]1 540.5, H-H in [H][H] 435.4
  formed: F-H in F 570.3, C-H in Cc1cnc[nH]1 486.7